Isomers, calculated (gas phase, 298.15 K, ±0.011 eV)

C7H11NO4:

isomer: enthalpy above the lowest of these (eV)
CC(C)[C@@H]1C[C@H]([N+](=O)[O-])OC1=O: 0.077
CC(C)[C@@H]1C[C@@H]([N+](=O)[O-])OC1=O: 0.000

C5H9N3S:

CNc1csc(NN)c1: 1.346
N#CN1CCN(S)CC1: 1.094
CN(C)c1cc(S)[nH]n1: 0.748
CN(C)c1nc(S)c[nH]1: 0.212
CN(C)c1nc(N)cs1: 0.000

C9H15NS:

C1C[C@@H]2SC[C@@H]3CC[C@H]3[C@H]2N1: 0.519
C1C[C@@H]2SC[C@H]3CC[C@@H]3[C@H]2N1: 0.160
C1C[C@@H]2SC[C@@H]3CC[C@H]3[C@@H]2N1: 0.150
C1C[C@@H]2SC[C@@H]3CC[C@@H]3[C@@H]2N1: 0.000

C13H23NO5S:

CO[C@@]1(/C=N\O)C[C@@H]2CCC[C@@H](S(C)(=O)=O)[C@@]2(CO)C1: 0.368
CO[C@@]1(/C=N/O)C[C@H]2CCC[C@H](S(C)(=O)=O)[C@]2(CO)C1: 0.219
CO[C@@]1(/C=N\O)C[C@@H]2CCC[C@@H](S(C)(=O)=O)[C@]2(CO)C1: 0.123
CO[C@@]1(/C=N/O)C[C@@H]2CCC[C@H](S(C)(=O)=O)[C@@]2(CO)C1: 0.000